Bonds broken and formed (calculated, isolated molecules, 298.15 K, bond dissociation enthalpies in kcal/mol, machine-learned potential, ±0.5 kcal/mol)

C=CCC1=CC1CN + Br (hydrogen bromide) -> C=CBr + CC1=CC1CN; broken C-C in C=CCC1=CC1CN 85.0, Br-H in Br (hydrogen bromide) 87.2; formed C-Br in C=CBr 79.8, C-H in CC1=CC1CN 86.3; ΔH 172.2 - 166.1 = 6.1 kcal/mol